Deprotonation enthalpies (calculated, gas phase, 298.15 K, from a machine-learned potential, ±0.02 eV)

C=Cc1n[nH]c(C)n1

ion formed	atom	deprotonation enthalpy (eV)
C=Cc1n[n-]c(C)n1	N	14.847

C=Cc1nc(CS)ns1

ion formed	atom	deprotonation enthalpy (eV)
C=Cc1nc(C[S-])ns1	S	15.104

C=Cc1ncc(O)s1

ion formed	atom	deprotonation enthalpy (eV)
C=Cc1ncc([O-])s1	O	14.180

C=Cc1nn[nH]n1

ion formed	atom	deprotonation enthalpy (eV)
C=Cc1nn[n-]n1	N	14.302